## Reaction thermochemistry (calculated, gas phase, 298.15 K, ±3 kJ/mol)

reaction                                                      type                                                 heat of reaction (kJ/mol)
CSC1CCN(S(C)(=O)=O)C1 + ClCl -> CSC1CN(S(C)(=O)=O)CC1Cl + Cl  chlorination of a saturated carbon                   -117.6
CSC1CCN(S(C)(=O)=O)C1 + OO -> CS(=O)C1CCN(S(C)(=O)=O)C1 + O   oxidation of the sulfur atom with hydrogen peroxide  -213.1
CSC1CCN(S(C)(=O)=O)C1 + ClCl -> CS(=O)(=O)N1CCC(SCCl)C1 + Cl  chlorination of a saturated carbon                   -111.9
CSC1CCN(SC)C1 + ClCl -> CSN1CCC(SCCl)C1 + Cl                  chlorination of a saturated carbon                   -115.7
CSC1CCN(SC)C1 + ClCl -> CSC1CCN(SC)C1Cl + Cl                  chlorination of a saturated carbon                   -143.3
CSC1CCN(SC)C1 + OO -> CSN1CCC(S(C)=O)C1 + O                   oxidation of the sulfur atom with hydrogen peroxide  -224.7
CSN1CCC(C(C)(C)C)C1 + C -> CC + CSN1CCC(C(C)C)C1              exchange of groups with methane                      16.2
CSN1CCC(C(C)(C)C)C1 + ClCl -> CSN1CC(Cl)C(C(C)(C)C)C1 + Cl    chlorination of a saturated carbon                   -124.8
CSN1CCC(C(C)(C)C)C1 + ClCl -> CC(C)(C)C1CCN(SCCl)C1 + Cl      chlorination of a saturated carbon                   -115.8
CSN1CCC(C(F)(F)F)C1 + ClCl -> CSN1CCC(Cl)(C(F)(F)F)C1 + Cl    chlorination of a saturated carbon                   -104.2
CSN1CCC(C(F)(F)F)C1 + ClCl -> CSN1CC(C(F)(F)F)CC1Cl + Cl      chlorination of a saturated carbon                   -146.5
CSN1CCC(C(F)(F)F)C1 + C -> CSN1CCC(C)C1 + FC(F)F              exchange of groups with methane                      41.0